Enthalpies of isomers, calculated (gas phase, 298.15 K):

**C11H20OS (±0.02 eV)**

isomer: relative enthalpy (eV)
C[S@](=O)[C@@H]1CCC=C[C@H]1C(C)(C)C: 0.000
CO[C@H]1CC[C@H](SC)[C@H](C2CC2)C1: 0.226
C[S@](=O)[C@@H]1CC[C@@H](C2CCC2)CC1: 0.282

**C9H6N4O2S (±0.03 eV)**

COC(=O)c1ncc(C#N)nc1SCC#N: 0.000
O=C(O)c1cnccc1/N=N/c1cncs1: 0.061
O[C@H](c1ccc2nsnc2c1)c1ncno1: 0.294
c1nc(COc2cc3scnc3nn2)co1: 0.612

**C9H11N5O2 (±0.03 eV)**

CC(=O)NCCOc1nc2nccnc2[nH]1: 0.000
N#C[C@H]1CCC[C@@]1(O)NC(=O)c1ncn[nH]1: 0.178
CC(=O)N[C@H](O)Nc1ccc2n[nH]nc2c1: 0.715
OCCc1ccncc1NCc1nnno1: 2.989
CC(C)(C)c1cnnc([N+](=O)[O-])c1NC#N: 5.167

**C6H10OS (±0.008 eV)**

C=CC/C=C/[S@](C)=O: 0.000
C=CC/C=C\[S@](C)=O: 0.105

**C7H9BO5S (±0.03 eV)**

O=C(OCB(O)O)OCc1cccs1: 0.000
COS(=O)(=O)c1cccc(B(O)O)c1: 0.313
O=S(=O)(OCB(O)O)c1ccccc1: 0.340

**C7H13NS2 (±0.009 eV)**

C=C[C@H](CN)S/C=C\SC: 0.000
C=C[C@H](CN)S/C=C/SC: 0.042

**C7H10ClNO2 (±0.009 eV)**

C=C[C@H](Cl)N/C=C\C(=O)OC: 0.000
C=C[C@H](Cl)N/C=C/C(=O)OC: 0.139

**C6H13ClN2O (±0.009 eV)**

CO/C(CN(C)C)=N/CCl: 0.000
CO/C(CN(C)C)=N\CCl: 0.169